# Conformers of Nc1ccc(N(OC(F)(F)F)C(=O)O)cc1 (computed, gas phase, atoms numbered as in the SMILES, hydrogens last, ±0.4 kJ/mol)

conformer,shape,ΔE (kJ/mol)
1,H17-N1-C2-C3 -25°; C4-C5-N6-O7 -111°; C5-N6-O7-C8 109°; N6-O7-C8-F9 -60°; C5-N6-C12-O13 -28°,0.0
2,H17-N1-C2-C3 -158°; C4-C5-N6-O7 -67°; C5-N6-O7-C8 -112°; N6-O7-C8-F9 -60°; C5-N6-C12-O13 -149°,0.2
3,H17-N1-C2-C3 -156°; C4-C5-N6-O7 147°; C5-N6-O7-C8 -104°; N6-O7-C8-F9 179°; C5-N6-C12-O13 25°,0.8